Reaction energies (computed, isolated molecules, 298.15 K, from a machine-learned potential, ±3 kJ/mol)

| reaction | type | heat of reaction (kJ/mol) | ΔG (kJ/mol) |
| --- | --- | --- | --- |
| N#Cc1ccc(CC(=O)NO)cc1 + methane, C ⇌ hydrogen cyanide, C#N + Cc1ccc(CC(=O)NO)cc1 | exchange of groups with methane | 30.1 | 24.8 |
| N#Cc1ccc(CC(=O)NO)cc1 + nitric acid, O[N+](=O)[O-] ⇌ N#Cc1ccc(CC(=O)NO)cc1[N+](=O)[O-] + water, O | nitration of the aromatic ring with nitric acid | -97.9 | -91.0 |
| N#Cc1ccc(CC(=O)NO)cc1 + water, O ⇌ N#Cc1ccc(CC(=O)O)cc1 + hydroxylamine, NO | hydrolysis of the C(=O)-N bond | 12.9 | 5.9 |
| N#Cc1ccc(CC(=O)NO)cc1 + chlorine, ClCl ⇌ N#Cc1ccc(CC(=O)NO)cc1Cl + hydrogen chloride, Cl | chlorination of the aromatic ring | -113.1 | -110.3 |
| N#Cc1ccc(CC(=O)NO)cc1 + water, O ⇌ NC(=O)c1ccc(CC(=O)NO)cc1 | addition of water to the C≡N bond | -77.6 | -30.3 |
| N#Cc1ccc(CC(=O)NO)cc1 + chlorine, ClCl ⇌ N#Cc1ccc(CC(=O)NO)c(Cl)c1 + hydrogen chloride, Cl | chlorination of the aromatic ring | -121.9 | -118.7 |
| N#Cc1ccc(CC(=O)NO)cc1 + chlorine, ClCl ⇌ N#Cc1ccc(C(Cl)C(=O)NO)cc1 + hydrogen chloride, Cl | chlorination of a saturated carbon | -110.4 | -107.8 |
| N#Cc1ccc(CC(=O)NO)cc1 + methane, C ⇌ CCc1ccc(C#N)cc1 + O=CNO | exchange of groups with methane | 33.5 | 23.1 |
| COP(=O)(OC)c1ccc(C2CC2)cc1 + chlorine, ClCl ⇌ COP(=O)(OCCl)c1ccc(C2CC2)cc1 + hydrogen chloride, Cl | chlorination of a saturated carbon | -119.3 | -115.0 |
| COP(=O)(OC)c1ccc(C2CC2)cc1 + nitric acid, O[N+](=O)[O-] ⇌ COP(=O)(OC)c1ccc(C2CC2)c([N+](=O)[O-])c1 + water, O | nitration of the aromatic ring with nitric acid | -111.5 | -105.1 |
| COP(=O)(OC)c1ccc(C2CC2)cc1 + chlorine, ClCl ⇌ COP(=O)(OC)c1ccc(C2CC2)c(Cl)c1 + hydrogen chloride, Cl | chlorination of the aromatic ring | -118.8 | -116.5 |
| COP(=O)(OC)c1ccc(C2CC2)cc1 + chlorine, ClCl ⇌ COP(=O)(OC)c1ccc(C2CC2)cc1Cl + hydrogen chloride, Cl | chlorination of the aromatic ring | -109.9 | -107.8 |
| COP(=O)(OC)c1ccc(C2CC2)cc1 + hydrogen, [H][H] ⇌ COP(=O)(OC)c1ccc(C(C)C)cc1 | opening of the three-membered ring with hydrogen | -152.3 | -119.6 |
| COP(=O)(OC)c1ccc(C2CC2)cc1 + chlorine, ClCl ⇌ COP(=O)(OC)c1ccc(C2CC2Cl)cc1 + hydrogen chloride, Cl | chlorination of a saturated carbon | -116.5 | -113.9 |
| COP(=O)(OC)c1ccc(C2CC2)cc1 + nitric acid, O[N+](=O)[O-] ⇌ COP(=O)(OC)c1ccc(C2CC2)cc1[N+](=O)[O-] + water, O | nitration of the aromatic ring with nitric acid | -101.8 | -94.4 |
| COP(=O)(OC)c1ccc(C2CC2)cc1 + water, O ⇌ methanol, CO + COP(=O)(O)c1ccc(C2CC2)cc1 | hydrolysis of the phosphate | 13.9 | 8.6 |
| C#Cc1nc(N)cs1 + nitric acid, O[N+](=O)[O-] ⇌ C#Cc1nc(N)c([N+](=O)[O-])s1 + water, O | nitration of the aromatic ring with nitric acid | -128.8 | -122.8 |
| C#Cc1nc(N)cs1 + chlorine, ClCl ⇌ C#Cc1nc(N)c(Cl)s1 + hydrogen chloride, Cl | chlorination of the aromatic ring | -106.1 | -104.5 |
| C#Cc1nc(N)cs1 + methane, C ⇌ acetylene, C#C + Cc1nc(N)cs1 | exchange of groups with methane | 17.7 | 14.8 |
| C#Cc1nc(N)cs1 + hydrogen, [H][H] ⇌ C=Cc1nc(N)cs1 | hydrogenation of the C#C bond to C=C | -187.1 | -150.8 |
| COBCS(C)(=O)=O + chlorine, ClCl ⇌ COBC(Cl)S(C)(=O)=O + hydrogen chloride, Cl | chlorination of a saturated carbon | -100.6 | -99.0 |
| COBCS(C)(=O)=O + chlorine, ClCl ⇌ CS(=O)(=O)CBOCCl + hydrogen chloride, Cl | chlorination of a saturated carbon | -120.2 | -116.6 |
| O=Cc1cscc1C(F)(F)F + hydrogen cyanide, C#N ⇌ N#CC(O)c1cscc1C(F)(F)F | addition of hydrogen cyanide to the carbonyl group | -41.1 | 5.5 |
| O=Cc1cscc1C(F)(F)F + chlorine, ClCl ⇌ O=Cc1c(C(F)(F)F)csc1Cl + hydrogen chloride, Cl | chlorination of the aromatic ring | -94.2 | -91.4 |
| O=Cc1cscc1C(F)(F)F + hydrogen peroxide, OO ⇌ O=C(O)c1cscc1C(F)(F)F + water, O | oxidation of the C(=O)-H group with hydrogen peroxide | -359.8 | -352.4 |
| O=Cc1cscc1C(F)(F)F + hydroxylamine, NO ⇌ ON=Cc1cscc1C(F)(F)F + water, O | oxime formation | -55.9 | -51.2 |
| O=Cc1cscc1C(F)(F)F + nitric acid, O[N+](=O)[O-] ⇌ O=Cc1csc([N+](=O)[O-])c1C(F)(F)F + water, O | nitration of the aromatic ring with nitric acid | -67.3 | -60.6 |
| O=Cc1cscc1C(F)(F)F + methanol, CO ⇌ COC(O)c1cscc1C(F)(F)F | addition of methanol to the carbonyl group | -40.6 | 13.1 |
| O=Cc1cscc1C(F)(F)F + chlorine, ClCl ⇌ O=Cc1csc(Cl)c1C(F)(F)F + hydrogen chloride, Cl | chlorination of the aromatic ring | -89.7 | -87.3 |
| O=Cc1cscc1C(F)(F)F + hydrogen, [H][H] ⇌ OCc1cscc1C(F)(F)F | hydrogenation of the C=O bond | -68.4 | -32.0 |
| Nc1nnc[nH]1 + nitric acid, O[N+](=O)[O-] ⇌ Nc1nnc([N+](=O)[O-])[nH]1 + water, O | nitration of the aromatic ring with nitric acid | -100.5 | -95.0 |
| Nc1nnc[nH]1 + chlorine, ClCl ⇌ Nc1nnc(Cl)[nH]1 + hydrogen chloride, Cl | chlorination of the aromatic ring | -109.8 | -108.1 |